Conformers, calculated (isolated molecules, atoms numbered as in the SMILES, hydrogens last, machine-learned potential, ±0.1 kcal/mol)

**C#CC(=O)/C(=C\C=C)c1ccccc1**

conformer	shape	ΔE (kcal/mol)
1	C2-C3-C5-C6 -145°; C5-C6-C7-C8 -180°; C3-C5-C9-C10 44°	0.00
2	C2-C3-C5-C6 34°; C5-C6-C7-C8 -180°; C3-C5-C9-C10 42°	1.69
3	C2-C3-C5-C6 60°; C5-C6-C7-C8 180°; C3-C5-C9-C10 142°	1.77
4	C2-C3-C5-C6 67°; C5-C6-C7-C8 40°; C3-C5-C9-C10 142°	4.55

**C#CC(=O)/C(C=O)=C/C=C**

conformer	shape	ΔE (kcal/mol)
1	C2-C3-C5-C6 -180°; C3-C5-C6-O7 -180°; C5-C8-C9-C10 180°	0.00
2	C2-C3-C5-C6 4°; C3-C5-C6-O7 179°; C5-C8-C9-C10 -179°	1.53
3	C2-C3-C5-C6 -27°; C3-C5-C6-O7 -16°; C5-C8-C9-C10 180°	3.72
4	C2-C3-C5-C6 163°; C3-C5-C6-O7 -31°; C5-C8-C9-C10 180°	4.95
5	C2-C3-C5-C6 21°; C3-C5-C6-O7 30°; C5-C8-C9-C10 40°	6.18

**C#CC(=O)/C(C=O)=C\C=C**

conformer	shape	ΔE (kcal/mol)
1	C2-C3-C5-C6 -12°; C3-C5-C6-O7 -180°; C5-C8-C9-C10 -180°	0.00
2	C2-C3-C5-C6 150°; C3-C5-C6-O7 -180°; C5-C8-C9-C10 -179°	0.54
3	C2-C3-C5-C6 0°; C3-C5-C6-O7 0°; C5-C8-C9-C10 180°	1.78
4	C2-C3-C5-C6 -136°; C3-C5-C6-O7 176°; C5-C8-C9-C10 38°	4.40
5	C2-C3-C5-C6 59°; C3-C5-C6-O7 6°; C5-C8-C9-C10 -39°	4.76